# Geometry and vibrations of COC(=O)N1CSCC[C@@H]1OC, C7H13NO3S, calculated (isolated molecules, Å, at the energy minimum)

25
C7H13NO3S
C 0.2167 -1.1124 3.3993
O -0.3212 -1.0701 2.0747
C 0.3911 -0.3109 1.2240
O 1.4045 0.2765 1.5326
N -0.1566 -0.3124 -0.0289
C -1.4519 -0.8696 -0.3174
S -2.7699 0.3813 -0.1389
C -1.8029 1.7939 -0.7610
C -0.7237 1.3523 -1.7364
C 0.3899 0.5823 -1.0387
O 1.0826 -0.1162 -2.0388
C 2.2868 -0.6993 -1.5704
H -0.4642 -1.7381 3.9647
H 1.2154 -1.5406 3.3898
H 0.2602 -0.1127 3.8218
H -1.6827 -1.6832 0.3589
H -1.4359 -1.2428 -1.3382
H -2.5119 2.4618 -1.2447
H -1.3610 2.3224 0.0839
H -1.1515 0.7254 -2.5193
H -0.2782 2.2187 -2.2238
H 1.0660 1.2560 -0.5087
H 2.7550 -1.1763 -2.4257
H 2.9534 0.0609 -1.1584
H 2.0899 -1.4469 -0.8004

Frequencies (harmonic, cm-1): 48, 68, 85, 115, 134, 154, 170, 186, 221, 266, 306, 329, 379, 407, 434, 491, 547, 614, 667, 703, 730, 785, 830, 866, 896, 988, 994, 1006, 1053, 1085, 1133, 1141, 1182, 1184, 1190, 1199, 1225, 1240, 1264, 1289, 1307, 1328, 1347, 1387, 1414, 1452, 1479, 1483, 1492, 1496, 1496, 1498, 1509, 1515, 1515, 1768, 3022, 3055, 3062, 3067, 3068, 3089, 3092, 3113, 3121, 3150, 3151, 3178, 3179
Zero-point energy: 547 kJ/mol
Entropy at 298.15 K (vibrations below 60 cm^-1 counted as 60): 468.7 J/(mol K)
Rotational constants (GHz): 0.930, 0.798, 0.506